**Conformers (computed, isolated molecules, atoms numbered as in the SMILES, hydrogens last, machine-learned potential, ±0.4 kJ/mol)**

O=C1C[C@@H](Br)C(=O)O1

{"conformer": "1", "shape": "differs in other angles", "delta_e_kj_per_mol": 0.0}
{"conformer": "2", "shape": "differs in other angles", "delta_e_kj_per_mol": 2.2}

C=C(Cl)CO/C=C/[Si](C)(C)C

{"conformer": "1", "shape": "C1-C2-C4-O5 -1°; C2-C4-O5-C6 180°; C4-O5-C6-C7 -1°; C6-C7-Si8-C9 117°", "delta_e_kj_per_mol": 0.0}
{"conformer": "2", "shape": "C1-C2-C4-O5 4°; C2-C4-O5-C6 82°; C4-O5-C6-C7 -6°; C6-C7-Si8-C9 121°", "delta_e_kj_per_mol": 0.6}
{"conformer": "3", "shape": "C1-C2-C4-O5 0°; C2-C4-O5-C6 -180°; C4-O5-C6-C7 0°; C6-C7-Si8-C9 180°", "delta_e_kj_per_mol": 5.7}
{"conformer": "4", "shape": "C1-C2-C4-O5 -135°; C2-C4-O5-C6 73°; C4-O5-C6-C7 2°; C6-C7-Si8-C9 0°", "delta_e_kj_per_mol": 6.0}

C=C(Cl)CO/C=C\[Si](C)(C)C

{"conformer": "1", "shape": "C1-C2-C4-O5 1°; C2-C4-O5-C6 81°; C4-O5-C6-C7 -170°; C6-C7-Si8-C9 60°", "delta_e_kj_per_mol": 0.0}
{"conformer": "2", "shape": "C1-C2-C4-O5 0°; C2-C4-O5-C6 -178°; C4-O5-C6-C7 -166°; C6-C7-Si8-C9 57°", "delta_e_kj_per_mol": 4.7}
{"conformer": "3", "shape": "C1-C2-C4-O5 120°; C2-C4-O5-C6 -71°; C4-O5-C6-C7 167°; C6-C7-Si8-C9 59°", "delta_e_kj_per_mol": 5.3}
{"conformer": "4", "shape": "C1-C2-C4-O5 -4°; C2-C4-O5-C6 165°; C4-O5-C6-C7 168°; C6-C7-Si8-C9 29°", "delta_e_kj_per_mol": 7.4}

C=CN1CC[C@@H]2COCS[C@@H]21

{"conformer": "1", "shape": "C1-C2-N3-C4 -13°; C5 on C6 axial; N3 on C11 equatorial", "delta_e_kj_per_mol": 0.0}
{"conformer": "2", "shape": "C1-C2-N3-C4 13°; C5 on C6 equatorial; N3 on C11 axial", "delta_e_kj_per_mol": 0.7}
{"conformer": "3", "shape": "C1-C2-N3-C4 154°; C5 on C6 axial; N3 on C11 equatorial", "delta_e_kj_per_mol": 4.5}
{"conformer": "4", "shape": "C1-C2-N3-C4 -149°; C5 on C6 equatorial; N3 on C11 axial", "delta_e_kj_per_mol": 10.7}
{"conformer": "5", "shape": "C1-C2-N3-C4 5°", "delta_e_kj_per_mol": 15.7}

C=CN1CC[C@@H]2COCS[C@H]21

{"conformer": "1", "shape": "C1-C2-N3-C4 -16°; C5 on C6 equatorial; N3 on C11 equatorial", "delta_e_kj_per_mol": 0.0}
{"conformer": "2", "shape": "C1-C2-N3-C4 152°; C5 on C6 equatorial; N3 on C11 equatorial", "delta_e_kj_per_mol": 3.4}
{"conformer": "3", "shape": "C1-C2-N3-C4 -13°", "delta_e_kj_per_mol": 20.8}
{"conformer": "4", "shape": "C1-C2-N3-C4 156°", "delta_e_kj_per_mol": 20.8}

O=C1C[C@@H](c2ccc([N+](=O)[O-])cc2)CO1

{"conformer": "1", "shape": "C3-C4-C5-C6 57°; C7-C8-N9-O10 -179°", "delta_e_kj_per_mol": 0.0}
{"conformer": "2", "shape": "C3-C4-C5-C6 76°; C7-C8-N9-O10 0°", "delta_e_kj_per_mol": 0.3}
{"conformer": "3", "shape": "C3-C4-C5-C6 -30°; C7-C8-N9-O10 0°", "delta_e_kj_per_mol": 3.4}